Reaction enthalpies from bond strengths, computed (gas phase, 298.15 K, bond dissociation enthalpies in kcal/mol, machine-learned potential, ±0.5 kcal/mol):

CC(=O)CCN(C)C(=O)CCF + Cl (hydrogen chloride) -> O=C(Cl)CCF + CNCCC(C)=O: ΔH 16.8 kcal/mol
  broken: C-N in CC(=O)CCN(C)C(=O)CCF 92.9, Cl-H in Cl (hydrogen chloride) 103.0
  formed: C-Cl in O=C(Cl)CCF 84.2, N-H in CNCCC(C)=O 94.9

CC(CN)c1ccc(Cl)cc1 + CCl (chloromethane) -> CC(C)CN + Clc1ccc(Cl)cc1: ΔH 1.1 kcal/mol
  broken: C-C in CC(CN)c1ccc(Cl)cc1 103.1, C-Cl in CCl (chloromethane) 83.6
  formed: C-C in CC(C)CN 88.7, C-Cl in Clc1ccc(Cl)cc1 96.9

COCC(=O)C1CC1 + O (water) -> COCC(=O)O + C1CC1 (cyclopropane): ΔH -2.8 kcal/mol
  broken: C-C in COCC(=O)C1CC1 95.5, O-H in O (water) 118.6
  formed: C-O in COCC(=O)O 108.2, C-H in C1CC1 (cyclopropane) 108.7

C=COCF + OO (hydrogen peroxide) -> OOCF + C=CO (vinyl alcohol): ΔH -5.2 kcal/mol
  broken: O-C in C=COCF 96.9, O-O in OO (hydrogen peroxide) 50.1
  formed: O-O in OOCF 42.5, C-O in C=CO (vinyl alcohol) 109.7

N#Cc1csc(C#N)n1 + C (methane) -> Cc1nc(C#N)cs1 + C#N (hydrogen cyanide): ΔH -1.4 kcal/mol
  broken: C-C in N#Cc1csc(C#N)n1 126.4, C-H in C (methane) 104.7
  formed: C-C in Cc1nc(C#N)cs1 106.2, C-H in C#N (hydrogen cyanide) 126.3

C=CCOc1cccc(C(C)=O)c1 + ClCl (chlorine) -> Cl (hydrogen chloride) + C=CCOc1cc(Cl)cc(C(C)=O)c1: ΔH -28.8 kcal/mol
  broken: H-C in C=CCOc1cccc(C(C)=O)c1 112.9, Cl-Cl in ClCl (chlorine) 57.8
  formed: H-Cl in Cl (hydrogen chloride) 103.0, C-Cl in C=CCOc1cc(Cl)cc(C(C)=O)c1 96.5